Conformers of CC(C)[C@@H]1C=CC1, calculated (gas phase, atoms numbered as in the SMILES, hydrogens last, ±0.1 kcal/mol):

{"conformer": "1", "shape": "C1-C2-C4-C5 170°", "delta_e_kcal_per_mol": 0.00}
{"conformer": "2", "shape": "C1-C2-C4-C5 171°", "delta_e_kcal_per_mol": 1.07}